**Computed electron affinities of radicals (gas phase, 298.15 K, ±0.02 eV)**

radical	anion	electron affinity (eV)
COOC(=O)[CH]c1ccc(C#N)cc1	COOC(=O)[CH-]c1ccc(C#N)cc1	2.797
[O]CCOS(=O)(=O)c1ccccc1	O=S(=O)(OCC[O-])c1ccccc1	2.732
[CH2]C(=O)OCC1CC1	[CH2-]C(=O)OCC1CC1	1.764
CC(C)C1=C[N]c2cc(O)ccc21	CC(C)c1c[n-]c2cc(O)ccc12	2.277
CC(C)c1c[nH]c2cc([O])ccc12	CC(C)c1c[nH]c2cc([O-])ccc12	1.979
[O]CC1CCN(S)C(=O)C1	O=C1CC(C[O-])CCN1S	2.414
O=C1CC(CO)CCN1[S]	O=C1CC(CO)CCN1[S-]	2.100
COC(=O)[CH]C=Cc1cccc(F)c1	COC(=O)[CH-]C=Cc1cccc(F)c1	2.094